One bond to hydrogen stretched or pressed: computed positions (Å) and forces (eV/Å, ±0.009); atoms in the order of the SMILES, hydrogens last

molecule	bond	relaxed length (Å)	length (Å)	force on H, away from its neighbour (eV/Å)	energy above the relaxed shape (eV)
C#CC/N=C\C(=C)C	C8–H15	1.091	1.200	-2.604	0.157
NC(=O)/C=C\P	P6–H11	1.415	1.698	-2.986	0.534

## C#CC/N=C\C(=C)C

atom	x (Å)	y (Å)	z (Å)	Fx (eV/Å)	Fy (eV/Å)	Fz (eV/Å)
C1	-3.233	0.493	1.210	0.054	0.022	-0.024
C2	-2.206	0.989	0.822	-0.014	-0.007	0.008
C3	-0.948	1.564	0.347	-0.006	-0.025	-0.010
N4	0.162	1.186	1.221	0.009	-0.011	-0.020
C5	0.938	0.237	0.872	-0.021	0.026	0.042
C6	0.916	-0.639	-0.324	0.061	-0.040	0.039
C7	-0.195	-1.257	-0.740	0.042	0.018	0.022
C8	2.252	-0.848	-0.975	1.505	-0.802	1.538
H9	-4.140	0.064	1.556	-0.030	-0.011	0.015
H10	-1.026	2.650	0.382	-0.002	0.013	0.004
H11	-0.790	1.263	-0.693	-0.001	0.004	0.010
H12	1.771	0.050	1.551	0.000	-0.005	-0.010
H13	-0.165	-1.931	-1.585	0.002	-0.016	-0.016
H14	-1.141	-1.127	-0.233	0.000	0.007	-0.008
H15	3.053	-1.253	-0.179	-1.729	0.886	-1.734
H16	2.182	-1.566	-1.789	0.058	-0.031	0.067
H17	2.643	0.091	-1.372	0.073	-0.030	0.078

## NC(=O)/C=C\P

atom	x (Å)	y (Å)	z (Å)	Fx (eV/Å)	Fy (eV/Å)	Fz (eV/Å)
N1	-0.592	1.331	1.830	0.015	-0.058	-0.056
C2	-0.421	0.317	0.939	0.009	0.103	0.021
O3	-1.058	-0.723	1.006	0.014	-0.092	-0.040
C4	0.582	0.558	-0.117	-0.015	-0.032	0.009
C5	0.824	-0.355	-1.069	0.020	0.078	-0.111
P6	0.093	-2.011	-1.206	0.491	-0.316	-2.710
H7	-0.004	2.141	1.821	0.003	0.014	0.002
H8	-1.213	1.182	2.603	-0.018	-0.001	0.024
H9	1.137	1.488	-0.103	0.013	-0.007	0.003
H10	1.603	-0.131	-1.788	-0.020	-0.015	0.027
H11	0.362	-2.141	-2.878	-0.526	0.281	2.927
H12	-1.267	-1.680	-1.318	0.013	0.045	-0.096